**Enthalpies of homolysis (calculated, gas phase, 298.15 K, ±2 kJ/mol)**

**C=C(C=CC1CC1)C1CC1**

bond,radicals formed,enthalpy of homolysis (kJ/mol)
C-H,C=C(C=C[C]1CC1)C1CC1 + [H],377
C-H,C=C(C=CC1CC1)[C]1CC1 + [H],404
C-C,C=[C]C=CC1CC1 + [CH]1CC1,413
C-H,C=C([C]=CC1CC1)C1CC1 + [H],425
C-H,C=C(C=[C]C1CC1)C1CC1 + [H],448
C-H,C=C(C=CC1[CH]C1)C1CC1 + [H],453
C-H,C=C(C=CC1CC1)C1[CH]C1 + [H],454
C-C,[CH]=CC(=C)C1CC1 + [CH]1CC1,463
C-C,C=[C]C1CC1 + [CH]=CC1CC1,468
C-H,[CH]=C(C=CC1CC1)C1CC1 + [H],471

**C=C(C=CC1CC1)c1ccc(F)cc1**

bond,radicals formed,enthalpy of homolysis (kJ/mol)
C-H,C=C(C=C[C]1CC1)c1ccc(F)cc1 + [H],382
C-H,C=C([C]=CC1CC1)c1ccc(F)cc1 + [H],431
C-C,C=[C]C=CC1CC1 + Fc1cc[c]cc1,442
C-H,C=C(C=CC1[CH]C1)c1ccc(F)cc1 + [H],454
C-H,C=C(C=[C]C1CC1)c1ccc(F)cc1 + [H],455
C-C,C=[C]c1ccc(F)cc1 + [CH]=CC1CC1,455
C-C,[CH]=CC(=C)c1ccc(F)cc1 + [CH]1CC1,470
C-H,[CH]=C(C=CC1CC1)c1ccc(F)cc1 + [H],471
C-H,C=C(C=CC1CC1)c1[c]cc(F)cc1 + [H],472
C-H,C=C(C=CC1CC1)c1c[c]c(F)cc1 + [H],481
C-F,C=C(C=CC1CC1)c1cc[c]cc1 + [F],530

**C=C(C=CC1CC1)c1ccc([N+](=O)[O-])cc1**

bond,radicals formed,enthalpy of homolysis (kJ/mol)
C-N,C=C(C=CC1CC1)c1cc[c]cc1 + O=[N+][O-],310
C-H,C=C(C=C[C]1CC1)c1ccc([N+](=O)[O-])cc1 + [H],382
C-H,C=C([C]=CC1CC1)c1ccc([N+](=O)[O-])cc1 + [H],430
C-C,C=[C]C=CC1CC1 + O=[N+]([O-])c1cc[c]cc1,443
C-C,C=[C]c1ccc([N+](=O)[O-])cc1 + [CH]=CC1CC1,449
C-H,C=C(C=[C]C1CC1)c1ccc([N+](=O)[O-])cc1 + [H],453
C-H,C=C(C=CC1[CH]C1)c1ccc([N+](=O)[O-])cc1 + [H],454
C-C,[CH]=CC(=C)c1ccc([N+](=O)[O-])cc1 + [CH]1CC1,470
C-H,[CH]=C(C=CC1CC1)c1ccc([N+](=O)[O-])cc1 + [H],474
C-H,C=C(C=CC1CC1)c1[c]cc([N+](=O)[O-])cc1 + [H],476
C-H,C=C(C=CC1CC1)c1c[c]c([N+](=O)[O-])cc1 + [H],483